## Bond dissociation enthalpies (calculated, isolated molecules, 298.15 K, some bonds left out, ±1.9 kJ/mol)

### COc1ccc2cccc(S)c2c1

bond: radicals formed; bond dissociation enthalpy (kJ/mol)
- C-O: methyl radical ([CH3]) + [O]c1ccc2cccc(S)c2c1; 265
- C-O: methoxy radical (C[O]) + Sc1cccc2cc[c]cc12; 432
- C-S: COc1ccc2ccc[c]c2c1 + sulfanyl radical ([SH]); 369
- C-H: [CH2]Oc1ccc2cccc(S)c2c1 + hydrogen atom ([H]); 411
- C-H: COc1[c]cc2cccc(S)c2c1 + hydrogen atom ([H]); 479
- C-H: COc1c[c]c2cccc(S)c2c1 + hydrogen atom ([H]); 474
- C-H: COc1ccc2[c]ccc(S)c2c1 + hydrogen atom ([H]); 474
- C-H: COc1ccc2c[c]cc(S)c2c1 + hydrogen atom ([H]); 473
- C-H: COc1ccc2cc[c]c(S)c2c1 + hydrogen atom ([H]); 471
- S-H: COc1ccc2cccc([S])c2c1 + hydrogen atom ([H]); 325
- C-H: COc1[c]c2c(S)cccc2cc1 + hydrogen atom ([H]); 470

### CC(N)(O)Cl

- C-C: methyl radical ([CH3]) + N[C](O)Cl; 367
- C-N: C[C](O)Cl + amino radical ([NH2]); 373
- C-O: C[C](N)Cl + hydroxyl radical ([OH]); 404
- C-Cl: C[C](N)O + chlorine atom ([Cl]); 352
- N-H: CC([NH])(O)Cl + hydrogen atom ([H]); 429

### NCSSCB(O)O

- C-N: amino radical ([NH2]) + [CH2]SSCB(O)O; 349
- C-S: [CH2]N + OB(O)CS[S]; 224
- S-S: NC[S] + OB(O)C[S]; 277
- C-S: NCS[S] + [CH2]B(O)O; 236
- C-B: [CH2]SSCN + O[B]O; 417
- B-O: NCSSC[B]O + hydroxyl radical ([OH]); 626
- N-H: [NH]CSSCB(O)O + hydrogen atom ([H]); 425
- C-H: N[CH]SSCB(O)O + hydrogen atom ([H]); 375
- C-H: NCSS[CH]B(O)O + hydrogen atom ([H]); 373
- O-H: NCSSCB([O])O + hydrogen atom ([H]); 466